Bond strengths, calculated (gas phase, 298.15 K, some bonds left out, ±0.5 kcal/mol)

**CC(=O)NC1C=C1[SiH3]**

bond: radicals formed; bond dissociation enthalpy (kcal/mol)
C-C: methyl radical, [CH3] + O=[C]NC1C=C1[SiH3]; 87.7
C-N: acetyl radical, C[C]=O + [NH]C1C=C1[SiH3]; 89.8
C-N: CC([NH])=O + [SiH3]C1=C[CH]1; 97.6
C-Si: CC(=O)NC1[C]=C1 + [SiH3]; 96.1
C-H: [CH2]C(=O)NC1C=C1[SiH3] + hydrogen atom, [H]; 98.3
N-H: CC(=O)[N]C1C=C1[SiH3] + hydrogen atom, [H]; 100.1
C-H: CC(=O)N[C]1C=C1[SiH3] + hydrogen atom, [H]; 98.7
C-H: CC(=O)NC1[C]=C1[SiH3] + hydrogen atom, [H]; 102.5
Si-H: CC(=O)NC1C=C1[SiH2] + hydrogen atom, [H]; 90.1

**CC(=O)NC1C=C1c1ccc(C(F)(F)F)cc1**

C-C: methyl radical, [CH3] + O=[C]NC1C=C1c1ccc(C(F)(F)F)cc1; 88.6
C-N: acetyl radical, C[C]=O + [NH]C1C=C1c1ccc(C(F)(F)F)cc1; 92.8
C-N: CC([NH])=O + FC(F)(F)c1ccc(C2=C[CH]2)cc1; 98.4
C-C: CC(=O)NC1[C]=C1 + FC(F)(F)c1cc[c]cc1; 115.4
C-C: CC(=O)NC1C=C1c1cc[c]cc1 + F[C](F)F; 110.3
C-F: CC(=O)NC1C=C1c1ccc([C](F)F)cc1 + fluorine atom, [F]; 117.1
C-H: [CH2]C(=O)NC1C=C1c1ccc(C(F)(F)F)cc1 + hydrogen atom, [H]; 98.5
N-H: CC(=O)[N]C1C=C1c1ccc(C(F)(F)F)cc1 + hydrogen atom, [H]; 102.5
C-H: CC(=O)N[C]1C=C1c1ccc(C(F)(F)F)cc1 + hydrogen atom, [H]; 98.8
C-H: CC(=O)NC1[C]=C1c1ccc(C(F)(F)F)cc1 + hydrogen atom, [H]; 106.3
C-H: CC(=O)NC1C=C1c1[c]cc(C(F)(F)F)cc1 + hydrogen atom, [H]; 113.9
C-H: CC(=O)NC1C=C1c1c[c]c(C(F)(F)F)cc1 + hydrogen atom, [H]; 114.1

**CC(=O)OC1=CC1**

C-C: methyl radical, [CH3] + O=[C]OC1=CC1; 95.3
C-O: CC([O])=O + [C]1=CC1; 94.6
C-H: [CH2]C(=O)OC1=CC1 + hydrogen atom, [H]; 98.2
C-H: CC(=O)OC1=[C]C1 + hydrogen atom, [H]; 112.6
C-H: CC(=O)OC1=C[CH]1 + hydrogen atom, [H]; 98.1

**CC(=O)OC1=CC1P(C)C**

C-C: methyl radical, [CH3] + CP(C)C1C=C1O[C]=O; 96.2
C-O: CC([O])=O + CP(C)C1[C]=C1; 93.1
C-P: CC(=O)OC1=C[CH]1 + C[P]C; 71.3
C-P: C[P]C1C=C1OC(C)=O + methyl radical, [CH3]; 73.6
C-H: [CH2]C(=O)OC1=CC1P(C)C + hydrogen atom, [H]; 98.2
C-H: CC(=O)OC1=[C]C1P(C)C + hydrogen atom, [H]; 110.3
C-H: CC(=O)OC1=C[C]1P(C)C + hydrogen atom, [H]; 91.4
C-H: [CH2]P(C)C1C=C1OC(C)=O + hydrogen atom, [H]; 97.6

**CC(C)(C)C1=CC1**

C-C: methyl radical, [CH3] + C[C](C)C1=CC1; 71.8
C-C: tert-butyl radical, C[C](C)C + [C]1=CC1; 99.3
C-H: [CH2]C(C)(C)C1=CC1 + hydrogen atom, [H]; 102.7
C-H: CC(C)(C)C1=[C]C1 + hydrogen atom, [H]; 108.3
C-H: CC(C)(C)C1=C[CH]1 + hydrogen atom, [H]; 99.4

**CC(C)(C)C1=CC1F**

C-C: methyl radical, [CH3] + C[C](C)C1=CC1F; 75.1
C-C: tert-butyl radical, C[C](C)C + FC1[C]=C1; 100.2
C-F: CC(C)(C)C1=C[CH]1 + fluorine atom, [F]; 119.2
C-H: [CH2]C(C)(C)C1=CC1F + hydrogen atom, [H]; 103.0
C-H: CC(C)(C)C1=[C]C1F + hydrogen atom, [H]; 108.5
C-H: CC(C)(C)C1=C[C]1F + hydrogen atom, [H]; 104.3